(KCl)14 clusters by shape (±1.7 kJ/mol), calculated

| shape | neighbours per atom | length × width × height (Å) | energy above the lowest of the shapes tried (kJ/mol) |
| --- | --- | --- | --- |
| irregular | 3.6 | 17.0 × 5.7 × 4.3 | 0 |
| hollow cage | 3.0 | 10.2 × 9.9 × 7.5 | 64 |

Lowest (Å):
Cl (0.56, 2.89, 8.25); K (1.70, 0.19, 8.57); K (-2.08, 1.63, 8.43); Cl (-0.96, -1.08, 8.73); K (0.55, 2.53, 5.26); Cl (1.85, -0.22, 5.65); Cl (-2.29, 1.34, 5.49); Cl (0.47, 2.14, 2.26); K (-2.27, 1.03, 2.53); K (-0.95, -1.40, 5.75); K (1.92, -0.50, 2.67); Cl (-0.95, -1.74, 2.71); K (0.55, 1.03, -0.64); Cl (3.26, -0.18, 0.05); Cl (-2.64, 0.59, -0.40); Cl (0.13, 2.03, -3.45); K (-2.80, 1.81, -3.11); K (-1.82, -2.26, -0.07); K (3.14, -1.46, -2.54); Cl (0.25, -1.91, -2.07); K (1.89, 2.34, -5.76); Cl (2.89, -0.45, -5.34); Cl (-2.99, 0.37, -5.61); Cl (-0.35, -2.29, -7.60); K (-1.80, 0.17, -8.27); K (-0.30, -0.92, -4.86); K (2.21, -1.08, -8.16); Cl (0.86, 1.55, -8.40)